Calculated positions (Å) and forces (eV/Å, ±0.009), a distorted molecule. Atoms in the order of the SMILES, hydrogens last

# O=C(O)C[C@@H]1C=C1Cl

Energy above the relaxed shape: 0.471 eV

{"atoms": ["O", "C", "O", "C", "C", "C", "C", "Cl", "H", "H", "H", "H", "H"],
 "positions": [[1.744, 0.183, -1.216], [1.264, -0.7, -0.752], [1.869, -1.905, -0.688], [-0.102, -0.735, -0.121], [-0.772, 0.615, -0.143], [-0.505, 1.628, 0.966], [-1.659, 1.046, 0.966], [-3.181, 0.848, 1.665], [2.732, -1.796, -1.106], [-0.691, -1.484, -0.655], [0.008, -1.1, 0.901], [-0.96, 1.0, -1.142], [0.209, 2.321, 1.366]],
 "forces": [[4.631, 8.821, -4.563], [-4.503, -7.576, 4.172], [0.178, -0.934, 0.18], [-0.231, -0.269, 0.154], [0.036, -0.06, -0.021], [-0.034, 0.003, 0.015], [0.031, 0.03, -0.025], [0.009, -0.003, 0.003], [-0.037, -0.037, 0.019], [-0.026, 0.008, 0.027], [-0.044, 0.0, 0.015], [-0.013, 0.004, 0.014], [0.002, 0.012, 0.011]]}